## Computed conformers (gas phase, atoms numbered as in the SMILES, hydrogens last, from a machine-learned potential, ±0.004 eV)

### OCC[C@H]1C[C@@H]1/C=C/c1cccs1

conformer	shape	ΔE (eV)
1	H14-O1-C2-C3 -60°; O1-C2-C3-C4 62°; C2-C3-C4-C5 -156°; C5-C6-C7-C8 152°; C7-C8-C9-C10 16°	0.000
2	H14-O1-C2-C3 -59°; O1-C2-C3-C4 63°; C2-C3-C4-C5 -156°; C5-C6-C7-C8 149°; C7-C8-C9-C10 -17°	0.001
3	H14-O1-C2-C3 -55°; O1-C2-C3-C4 62°; C2-C3-C4-C5 -158°; C5-C6-C7-C8 -91°; C7-C8-C9-C10 177°	0.011
4	H14-O1-C2-C3 53°; O1-C2-C3-C4 -63°; C2-C3-C4-C5 87°; C5-C6-C7-C8 -93°; C7-C8-C9-C10 177°	0.035
5	H14-O1-C2-C3 55°; O1-C2-C3-C4 53°; C2-C3-C4-C5 -169°; C5-C6-C7-C8 -108°; C7-C8-C9-C10 177°	0.086

### CC(=O)[C@H](CN)C[S@](C)=O

conformer	shape	ΔE (eV)
1	C1-C2-C4-C5 -48°; C2-C4-C5-N6 -179°; C4-C5-N6-H17 83°; C2-C4-C7-S8 74°; C4-C7-S8-C9 -167°; hydrogen bond N6-H···O10 2.14 Å	0.000
2	C1-C2-C4-C5 -94°; C2-C4-C5-N6 -70°; C4-C5-N6-H17 56°; C2-C4-C7-S8 -66°; C4-C7-S8-C9 112°	0.018
3	C1-C2-C4-C5 -94°; C2-C4-C5-N6 173°; C4-C5-N6-H17 171°; C2-C4-C7-S8 -68°; C4-C7-S8-C9 113°	0.029
4	C1-C2-C4-C5 -101°; C2-C4-C5-N6 63°; C4-C5-N6-H17 74°; C2-C4-C7-S8 -67°; C4-C7-S8-C9 109°	0.041
5	C1-C2-C4-C5 -48°; C2-C4-C5-N6 -57°; C4-C5-N6-H17 171°; C2-C4-C7-S8 -175°; C4-C7-S8-C9 169°	0.063

### CC(=O)[C@H](CN)C[S@@](C)=O

conformer	shape	ΔE (eV)
1	C1-C2-C4-C5 -102°; C2-C4-C5-N6 173°; C4-C5-N6-H17 168°; C2-C4-C7-S8 -79°; C4-C7-S8-C9 -81°	0.000
2	C1-C2-C4-C5 -92°; C2-C4-C5-N6 -66°; C4-C5-N6-H17 50°; C2-C4-C7-S8 -71°; C4-C7-S8-C9 -173°	0.020
3	C1-C2-C4-C5 -54°; C2-C4-C5-N6 -54°; C4-C5-N6-H17 176°; C2-C4-C7-S8 -80°; C4-C7-S8-C9 179°	0.042
4	C1-C2-C4-C5 -93°; C2-C4-C5-N6 172°; C4-C5-N6-H17 -55°; C2-C4-C7-S8 -72°; C4-C7-S8-C9 -175°	0.052
5	C1-C2-C4-C5 -54°; C2-C4-C5-N6 -61°; C4-C5-N6-H17 78°; C2-C4-C7-S8 -149°; C4-C7-S8-C9 -172°	0.057

### C#Cc1cccc(C=C)c1

conformer	shape	ΔE (eV)
1	C6-C7-C8-C9 5°	0.000
2	C6-C7-C8-C9 -177°	0.000

18
C#Cc1cccc(C=C)c1 conformer 1, 0.000 eV
C -1.67 -1.35 3.52
C -1.01 -1.01 2.57
C -0.22 -0.61 1.45
C 1.17 -0.79 1.45
C 1.92 -0.39 0.35
C 1.30 0.19 -0.75
C -0.08 0.37 -0.78
C -0.79 0.97 -1.92
C -0.25 1.33 -3.08
C -0.83 -0.03 0.33
H -2.26 -1.64 4.35
H 1.64 -1.23 2.32
H 2.99 -0.52 0.36
H 1.91 0.50 -1.59
H -1.85 1.12 -1.77
H -0.86 1.77 -3.86
H 0.80 1.20 -3.30
H -1.90 0.11 0.33

18
C#Cc1cccc(C=C)c1 conformer 2, 0.000 eV
C -3.32 -2.04 0.09
C -2.18 -1.63 0.09
C -0.83 -1.16 0.10
C 0.23 -2.06 0.28
C 1.54 -1.59 0.28
C 1.79 -0.23 0.11
C 0.75 0.68 -0.06
C 1.07 2.10 -0.23
C 0.20 3.11 -0.35
C -0.56 0.20 -0.07
H -4.32 -2.39 0.08
H 0.02 -3.11 0.41
H 2.36 -2.28 0.42
H 2.81 0.13 0.12
H 2.13 2.33 -0.25
H 0.55 4.12 -0.47
H -0.87 2.96 -0.33
H -1.39 0.87 -0.21

### C=C[C@H]1CC[C@H](C2CC2)[C@H](OC(C)=O)C1

conformer	shape	ΔE (eV)
1	C1-C2-C3-C4 -2°; C5-C6-C7-C8 155°; C6-C10-O11-C12 155°; C10-O11-C12-C13 -180°; C2 on C3 equatorial; C7 on C6 equatorial; O11 on C10 axial	0.000
2	C1-C2-C3-C4 -122°; C5-C6-C7-C8 86°; C6-C10-O11-C12 155°; C10-O11-C12-C13 179°; C2 on C3 equatorial; C7 on C6 equatorial; O11 on C10 axial	0.000
3	C1-C2-C3-C4 -2°; C5-C6-C7-C8 155°; C6-C10-O11-C12 110°; C10-O11-C12-C13 180°; C2 on C3 equatorial; C7 on C6 equatorial; O11 on C10 axial	0.028
4	C1-C2-C3-C4 -122°; C5-C6-C7-C8 -32°; C6-C10-O11-C12 101°; C10-O11-C12-C13 -176°; C2 on C3 equatorial; C7 on C6 equatorial; O11 on C10 axial	0.068
5	C1-C2-C3-C4 -2°; C5-C6-C7-C8 -35°; C6-C10-O11-C12 101°; C10-O11-C12-C13 -176°; C2 on C3 equatorial; C7 on C6 equatorial; O11 on C10 axial	0.069

### C=C[C@H]1CC[C@@H](C2CC2)[C@@H](OC(C)=O)C1

conformer	shape	ΔE (eV)
1	C1-C2-C3-C4 -122°; C5-C6-C7-C8 -77°; C6-C10-O11-C12 -75°; C10-O11-C12-C13 179°; C2 on C3 equatorial; C7 on C6 axial; O11 on C10 equatorial	0.000
2	C1-C2-C3-C4 -1°; C5-C6-C7-C8 -146°; C6-C10-O11-C12 -76°; C10-O11-C12-C13 177°; C2 on C3 equatorial; C7 on C6 axial; O11 on C10 equatorial	0.003
3	C1-C2-C3-C4 120°; C5-C6-C7-C8 -78°; C6-C10-O11-C12 -154°; C10-O11-C12-C13 -178°; C2 on C3 equatorial; C7 on C6 axial; O11 on C10 equatorial	0.021
4	C1-C2-C3-C4 -123°; C5-C6-C7-C8 -79°; C6-C10-O11-C12 -155°; C10-O11-C12-C13 -179°; C2 on C3 equatorial; C7 on C6 axial; O11 on C10 equatorial	0.031
5	C1-C2-C3-C4 118°; C5-C6-C7-C8 -76°; C6-C10-O11-C12 86°; C10-O11-C12-C13 -180°; C2 on C3 equatorial; C7 on C6 axial; O11 on C10 equatorial	0.185